Conformers, computed (gas phase, atoms numbered as in the SMILES, hydrogens last, ±0.4 kJ/mol)

**Oc1ccccc1/N=C/[C@@H]1CCNC[C@H]2CC[C@H]2C1**

| conformer | shape | ΔE (kJ/mol) |
| --- | --- | --- |
| 1 | H20-O1-C2-C3 -175°; C6-C7-N8-C9 -32°; N8-C9-C10-C11 6°; hydrogen bond O1-H···N8 2.08 Å | 0.0 |
| 2 | H20-O1-C2-C3 175°; C6-C7-N8-C9 32°; N8-C9-C10-C11 127°; hydrogen bond O1-H···N8 2.08 Å | 3.3 |
| 3 | H20-O1-C2-C3 175°; C6-C7-N8-C9 33°; N8-C9-C10-C11 -103°; hydrogen bond O1-H···N8 2.09 Å | 6.0 |
| 4 | H20-O1-C2-C3 -176°; C6-C7-N8-C9 -32°; N8-C9-C10-C11 -110°; hydrogen bond O1-H···N8 2.09 Å | 9.3 |
| 5 | H20-O1-C2-C3 176°; C6-C7-N8-C9 32°; N8-C9-C10-C11 -115°; hydrogen bond O1-H···N8 2.08 Å | 9.8 |

**Oc1ccccc1/N=C\[C@@H]1CCNC[C@@H]2CC[C@@H]2C1**

| conformer | shape | ΔE (kJ/mol) |
| --- | --- | --- |
| 1 | H20-O1-C2-C3 -172°; C6-C7-N8-C9 -50°; N8-C9-C10-C11 -123°; hydrogen bond O1-H···N8 2.09 Å | 0.0 |
| 2 | H20-O1-C2-C3 173°; C6-C7-N8-C9 50°; N8-C9-C10-C11 -111°; hydrogen bond O1-H···N8 2.09 Å | 0.7 |
| 3 | H20-O1-C2-C3 173°; C6-C7-N8-C9 51°; N8-C9-C10-C11 -111°; hydrogen bond O1-H···N8 2.09 Å | 3.4 |
| 4 | H20-O1-C2-C3 -172°; C6-C7-N8-C9 -51°; N8-C9-C10-C11 -121°; hydrogen bond O1-H···N8 2.10 Å | 5.2 |
| 5 | H20-O1-C2-C3 171°; C6-C7-N8-C9 69°; N8-C9-C10-C11 -139°; hydrogen bond O1-H···N8 2.15 Å | 12.5 |

**O=S(=O)(N[C@@H]1CCC[C@@H]2CCO[C@@H]2C1)c1nncs1**

| conformer | shape | ΔE (kJ/mol) |
| --- | --- | --- |
| 1 | O1-S2-N4-C5 -165°; S2-N4-C5-C6 -66°; O1-S2-C15-N16 -77°; hydrogen bond N4-H···O12 1.86 Å | 0.0 |
| 2 | O1-S2-N4-C5 -178°; S2-N4-C5-C6 -97°; O1-S2-C15-N16 92° | 0.1 |
| 3 | O1-S2-N4-C5 -176°; S2-N4-C5-C6 -129°; O1-S2-C15-N16 -157° | 3.7 |
| 4 | O1-S2-N4-C5 168°; S2-N4-C5-C6 -158°; O1-S2-C15-N16 66° | 4.4 |
| 5 | O1-S2-N4-C5 -47°; S2-N4-C5-C6 -144°; O1-S2-C15-N16 135° | 5.7 |

**O=S(=O)(N[C@@H]1CCC[C@@H]2CCO[C@H]2C1)c1nncs1**

| conformer | shape | ΔE (kJ/mol) |
| --- | --- | --- |
| 1 | O1-S2-N4-C5 47°; S2-N4-C5-C6 -92°; O1-S2-C15-N16 -140° | 0.0 |
| 2 | O1-S2-N4-C5 -178°; S2-N4-C5-C6 -109°; O1-S2-C15-N16 177° | 2.4 |
| 3 | O1-S2-N4-C5 -46°; S2-N4-C5-C6 -127°; O1-S2-C15-N16 135° | 4.1 |
| 4 | O1-S2-N4-C5 180°; S2-N4-C5-C6 -107°; O1-S2-C15-N16 -175° | 4.4 |
| 5 | O1-S2-N4-C5 38°; S2-N4-C5-C6 -151°; O1-S2-C15-N16 -163° | 4.6 |